Calculated vibrations (gas phase, harmonic)

CS(=O)(=O)CC(=O)/N=C/B(O)O, C4H8BNO5S:

Vibrational wavenumbers, cm⁻¹: 32, 43, 54, 105, 128, 145, 156, 197, 221, 258, 302, 349, 363, 425, 458, 500, 505, 554, 611, 636, 653, 700, 738, 804, 841, 897, 926, 980, 986, 998, 1025, 1053, 1093, 1187, 1223, 1277, 1328, 1359, 1382, 1406, 1444, 1458, 1466, 1490, 1678, 1762, 3064, 3088, 3091, 3161, 3171, 3183, 3809, 3855
Zero-point energy: 89.5 kcal/mol
Entropy at 298.15 K (vibrations below 60 cm^-1 counted as 60): 478.8 J/(mol K)
Rotational constants (GHz): 1.626, 0.400, 0.373

CS(=O)(=O)CC(=O)/N=C\F, C4H6FNO3S:

Vibrational wavenumbers, cm⁻¹: 35, 82, 90, 134, 162, 193, 244, 269, 319, 366, 436, 458, 499, 565, 683, 724, 756, 826, 845, 932, 959, 979, 994, 1094, 1130, 1190, 1247, 1267, 1361, 1388, 1393, 1439, 1459, 1463, 1763, 1780, 3063, 3087, 3165, 3170, 3179, 3229
Zero-point energy: 69.2 kcal/mol
Entropy at 298.15 K (vibrations below 60 cm^-1 counted as 60): 423.5 J/(mol K)
Rotational constants (GHz): 1.926, 0.909, 0.810

CS(=O)(=O)CC(=O)/N=C\O, C4H7NO4S:

Vibrational wavenumbers, cm⁻¹: 46, 61, 92, 153, 197, 234, 270, 301, 349, 368, 420, 471, 506, 556, 652, 734, 802, 831, 886, 940, 957, 986, 994, 1059, 1132, 1176, 1233, 1262, 1317, 1354, 1383, 1389, 1428, 1441, 1458, 1471, 1651, 1702, 3063, 3086, 3161, 3169, 3178, 3187, 3233
Zero-point energy: 77.7 kcal/mol
Entropy at 298.15 K (vibrations below 60 cm^-1 counted as 60): 420.3 J/(mol K)
Rotational constants (GHz): 2.622, 0.695, 0.639

CS(=O)(=O)CC(=O)/N=C/[SiH3], C4H9NO3SSi:

Vibrational wavenumbers, cm⁻¹: 42, 52, 72, 109, 131, 141, 171, 198, 232, 266, 310, 362, 413, 460, 500, 564, 580, 642, 692, 737, 781, 827, 886, 917, 932, 951, 962, 971, 984, 994, 1088, 1186, 1223, 1276, 1358, 1372, 1381, 1444, 1458, 1466, 1656, 1757, 2263, 2268, 2294, 3039, 3064, 3090, 3163, 3172, 3183
Zero-point energy: 83.0 kcal/mol
Entropy at 298.15 K (vibrations below 60 cm^-1 counted as 60): 464.0 J/(mol K)
Rotational constants (GHz): 1.918, 0.519, 0.463

CS(=O)(=O)CC(=O)/N=C\[SiH3], C4H9NO3SSi:

Vibrational wavenumbers, cm⁻¹: 56, 67, 89, 127, 158, 192, 222, 231, 263, 296, 352, 369, 426, 460, 504, 571, 573, 645, 705, 738, 760, 817, 862, 911, 923, 943, 957, 971, 983, 994, 1091, 1185, 1228, 1271, 1359, 1378, 1386, 1442, 1457, 1464, 1672, 1747, 2251, 2286, 2310, 3060, 3062, 3089, 3163, 3171, 3179
Zero-point energy: 83.5 kcal/mol
Entropy at 298.15 K (vibrations below 60 cm^-1 counted as 60): 448.1 J/(mol K)
Rotational constants (GHz): 1.580, 0.741, 0.654

CS(=O)(=O)CC(=O)/N=C/c1ccc(Cl)cc1, C10H10ClNO3S:

Vibrational wavenumbers, cm⁻¹: 25, 29, 42, 69, 81, 124, 144, 174, 194, 204, 250, 277, 300, 343, 360, 364, 416, 420, 458, 492, 501, 527, 612, 640, 678, 709, 727, 742, 818, 842, 850, 857, 909, 936, 969, 985, 990, 994, 1009, 1034, 1091, 1119, 1122, 1185, 1190, 1216, 1253, 1289, 1314, 1328, 1357, 1379, 1409, 1442, 1446, 1458, 1467, 1531, 1618, 1644, 1697, 1753, 3063, 3088, 3091, 3162, 3171, 3182, 3185, 3202, 3217, 3218
Zero-point energy: 118.6 kcal/mol
Entropy at 298.15 K (vibrations below 60 cm^-1 counted as 60): 531.2 J/(mol K)
Rotational constants (GHz): 1.292, 0.145, 0.141